**Conformers (calculated, gas phase, atoms numbered as in the SMILES, hydrogens last, from a machine-learned potential, ±0.4 kJ/mol)**

CN(/C=C\C(N)=O)Cc1ccc(F)cc1:

conformer: shape, energy above the lowest (kJ/mol)
1: C1-N2-C3-C4 16°; C3-C4-C5-N6 -165°; C4-C5-N6-H21 22°; C1-N2-C8-C9 -76°; N2-C8-C9-C10 168°, 0.00
2: C1-N2-C3-C4 -178°; C3-C4-C5-N6 -174°; C4-C5-N6-H21 21°; C1-N2-C8-C9 65°; N2-C8-C9-C10 -111°, 2.81
3: C1-N2-C3-C4 -16°; C3-C4-C5-N6 166°; C4-C5-N6-H21 -25°; C1-N2-C8-C9 -65°; N2-C8-C9-C10 -39°, 6.50
4: C1-N2-C3-C4 -12°; C3-C4-C5-N6 165°; C4-C5-N6-H21 -24°; C1-N2-C8-C9 -62°; N2-C8-C9-C10 131°, 7.04
5: C1-N2-C3-C4 -154°; C3-C4-C5-N6 -167°; C4-C5-N6-H21 175°; C1-N2-C8-C9 -53°; N2-C8-C9-C10 120°, 8.52

C#C[C@H]1c2c(cccc2NO)CC[C@H]1/C=N/OC#CBr:

1: C8-C9-N10-O11 -13°; C9-N10-O11-H27 121°; C13-C14-C15-N16 -120°; C15-N16-O17-C18 180°, 0.00
2: C8-C9-N10-O11 -12°; C9-N10-O11-H27 121°; C13-C14-C15-N16 -121°; C15-N16-O17-C18 177°, 0.05
3: C8-C9-N10-O11 -13°; C9-N10-O11-H27 121°; C13-C14-C15-N16 -6°; C15-N16-O17-C18 -180°, 2.75
4: C8-C9-N10-O11 26°; C9-N10-O11-H27 -123°; C13-C14-C15-N16 -122°; C15-N16-O17-C18 178°, 10.79
5: C8-C9-N10-O11 26°; C9-N10-O11-H27 -123°; C13-C14-C15-N16 -124°; C15-N16-O17-C18 176°, 10.89

C#C[C@H]1c2c(cccc2NO)CC[C@H]1/C=N\OC#CBr:

1: C8-C9-N10-O11 -11°; C9-N10-O11-H27 121°; C13-C14-C15-N16 -81°; C15-N16-O17-C18 -178°, 0.00
2: C8-C9-N10-O11 -13°; C9-N10-O11-H27 121°; C13-C14-C15-N16 -156°; C15-N16-O17-C18 178°, 0.96
3: C8-C9-N10-O11 -13°; C9-N10-O11-H27 122°; C13-C14-C15-N16 -152°; C15-N16-O17-C18 177°, 1.08
4: C8-C9-N10-O11 26°; C9-N10-O11-H27 -122°; C13-C14-C15-N16 -156°; C15-N16-O17-C18 176°, 11.17
5: C8-C9-N10-O11 -15°; C9-N10-O11-H27 -56°; C13-C14-C15-N16 -156°; C15-N16-O17-C18 176°, 11.71

C#C[C@H]1c2c(cccc2NO)CC[C@@H]1/C=N/OC#CBr:

1: C8-C9-N10-O11 -12°; C9-N10-O11-H27 120°; C13-C14-C15-N16 -125°; C15-N16-O17-C18 -178°, 0.00
2: C8-C9-N10-O11 -13°; C9-N10-O11-H27 122°; C13-C14-C15-N16 109°; C15-N16-O17-C18 178°, 0.29
3: C8-C9-N10-O11 -13°; C9-N10-O11-H27 120°; C13-C14-C15-N16 20°; C15-N16-O17-C18 178°, 1.70
4: C8-C9-N10-O11 -15°; C9-N10-O11-H27 120°; C13-C14-C15-N16 115°; C15-N16-O17-C18 -180°, 4.33